# Geometry and vibrations, computed (gas phase, Å, at the energy minimum)

## CN(C)c1cccc(OCO)c1, C9H13NO2

25
C9H13NO2
C 0.1282 -0.4599 -0.7521
C 0.2512 1.5249 -2.1299
N 0.0898 -1.8416 -0.6100
O 0.2301 2.6104 1.3102
H -0.3355 -3.4606 0.6067
C 0.1790 0.1416 -2.0180
H -1.2929 2.0250 3.2552
H 0.1599 -0.4557 -2.9147
H 0.4556 -2.4884 -2.5691
C 0.2125 1.7471 0.2411
H -1.3528 -2.0459 0.9412
H 0.0130 -0.0525 1.3681
H 1.3226 1.3579 2.5213
O -0.5757 1.3970 3.1442
H -0.2739 -3.6737 -1.5005
H 0.2934 1.9686 -3.1149
C 0.5074 2.0781 2.5774
H 0.7955 2.9376 3.1799
H 0.3403 -2.0831 1.4579
C -0.3444 -2.3758 0.6642
C -0.2745 -2.6221 -1.7733
C 0.1246 0.3691 0.3848
C 0.2736 2.3442 -1.0134
H -1.2646 -2.3614 -2.1660
H 0.3375 3.4189 -1.0901

Vibrational wavenumbers, cm⁻¹: 45, 67, 108, 130, 175, 178, 198, 250, 290, 307, 344, 384, 417, 463, 475, 540, 554, 630, 644, 699, 715, 775, 848, 863, 887, 977, 998, 1018, 1044, 1084, 1087, 1106, 1110, 1134, 1156, 1186, 1196, 1252, 1274, 1299, 1342, 1363, 1383, 1401, 1446, 1452, 1479, 1493, 1497, 1505, 1520, 1531, 1537, 1546, 1636, 1656, 2984, 2990, 3061, 3088, 3089, 3121, 3133, 3142, 3187, 3217, 3232, 3257, 3838
Zero-point energy: 133.0 kcal/mol
Entropy at 298.15 K (vibrations below 60 cm^-1 counted as 60): 450.0 J/(mol K)
Rotational constants (GHz): 1.399, 0.670, 0.466

## O=CN(CCCl)Cc1ccccc1, C10H12ClNO

25
C10H12ClNO
C 1.7902 0.4106 0.5691
H -2.5923 -3.0749 0.9094
H 3.3536 0.3373 2.0443
H -1.7587 -0.9029 1.7483
H -0.5801 0.1800 -2.2176
N 0.7941 1.3128 0.0245
O 2.3720 2.5095 -1.0913
C 2.5920 1.0280 1.6946
C -1.0300 -0.5295 -1.5344
C -1.4970 -1.7478 -2.0086
C 1.2092 2.3062 -0.7947
C -1.1264 -0.2139 -0.1788
H 3.0525 1.9561 1.3741
C -2.1603 -2.3619 0.2217
H -1.4185 -1.9821 -3.0607
C -0.6099 1.1080 0.3335
H -0.7586 1.1701 1.4116
H -2.4232 -3.6180 -1.4972
H 1.2840 -0.4918 0.9076
H -1.1612 1.9318 -0.1227
C -2.0637 -2.6677 -1.1296
Cl 1.5542 1.4108 3.1013
H 2.4888 0.1444 -0.2258
C -1.6914 -1.1384 0.6937
H 0.3808 2.9235 -1.1724

Vibrational wavenumbers, cm⁻¹: 20, 25, 56, 66, 106, 177, 219, 253, 298, 313, 358, 392, 410, 471, 511, 596, 627, 678, 700, 716, 774, 819, 829, 861, 927, 928, 982, 990, 1009, 1013, 1019, 1026, 1049, 1062, 1104, 1174, 1181, 1199, 1228, 1234, 1245, 1309, 1325, 1352, 1355, 1393, 1404, 1426, 1460, 1481, 1489, 1491, 1500, 1534, 1636, 1655, 1739, 2988, 3050, 3056, 3099, 3101, 3119, 3171, 3173, 3173, 3188, 3198, 3209
Zero-point energy: 128.3 kcal/mol
Entropy at 298.15 K (vibrations below 60 cm^-1 counted as 60): 468.7 J/(mol K)
Rotational constants (GHz): 1.112, 0.415, 0.334